## Deprotonation enthalpies of COC(O)(CS(C)=O)P(C)C (calculated, isolated molecules, 298.15 K, ±0.02 eV)

| ion formed | atom | deprotonation enthalpy (eV) |
| --- | --- | --- |
| COC([O-])(CS(C)=O)P(C)C | O | 15.019 |
| [CH2-]S(=O)CC(O)(OC)P(C)C | C | 15.713 |
| COC(O)([CH-]S(C)=O)P(C)C | C | 15.761 |